## Reaction enthalpies from bond strengths, computed (gas phase, 298.15 K, bond dissociation enthalpies in kJ/mol, machine-learned potential, ±2 kJ/mol)

[O-][N+]#COc1ccccc1 + O → [O-][N+]#CO + Oc1ccccc1: ΔH -2.7 kJ/mol
  broken: C-O in [O-][N+]#COc1ccccc1 228.2, O-H in O 496.4
  formed: C-O in [O-][N+]#CO 360.7, O-H in Oc1ccccc1 366.6

COCC1CCC1C1CO1 + S → SC1CCC1C1CO1 + COC: ΔH 25.3 kJ/mol
  broken: C-C in COCC1CCC1C1CO1 374.6, S-H in S 380.5
  formed: C-S in SC1CCC1C1CO1 327.8, C-H in COC 402.0

OCN1CCC(C(F)(F)F)C1 + F → OCF + FC(F)(F)C1CCNC1: ΔH 28.3 kJ/mol
  broken: C-N in OCN1CCC(C(F)(F)F)C1 333.6, F-H in F 570.3
  formed: C-F in OCF 487.8, N-H in FC(F)(F)C1CCNC1 387.8